## Calculated isomers (isolated molecules, 298.15 K, ±1 kJ/mol)

### C7H14ClFN4O3S

isomer,relative enthalpy (kJ/mol)
CO[C@H]1N[C@H](S(N)(=O)=O)[C@@]2(F)C[C@H](Cl)[C@@]2(N)N1,0
CO[C@H]1N[C@H](S(N)(=O)=O)[C@]2(F)C[C@@H](Cl)[C@]2(N)N1,2
CO[C@H]1N[C@H](S(N)(=O)=O)[C@@]2(F)C[C@@H](Cl)[C@]2(N)N1,51
CO[C@H]1N[C@H](S(N)(=O)=O)[C@]2(F)C[C@@H](Cl)[C@@]2(N)N1,85

### C8H13NO3

isomer,relative enthalpy (kJ/mol)
CC(C)CC(=O)/C=C\C[N+](=O)[O-],0
CC(C)CC(=O)/C=C/C[N+](=O)[O-],2